Conformers, computed (gas phase, atoms numbered as in the SMILES, hydrogens last, machine-learned potential, ±0.4 kJ/mol)

C=Cc1ccc(B(O)O)s1:

| conformer | shape | ΔE (kJ/mol) |
| --- | --- | --- |
| 1 | C1-C2-C3-C4 -179°; C5-C6-B7-O8 0°; C6-B7-O8-H16 180°; C6-B7-O9-H17 0° | 0.00 |
| 2 | C1-C2-C3-C4 -179°; C5-C6-B7-O8 1°; C6-B7-O8-H16 1°; C6-B7-O9-H17 180° | 0.47 |
| 3 | C1-C2-C3-C4 -3°; C5-C6-B7-O8 1°; C6-B7-O8-H16 0°; C6-B7-O9-H17 180° | 4.26 |

O=C(N[C@@H](O)Cc1ccccc1)c1ccccc1:

| conformer | shape | ΔE (kJ/mol) |
| --- | --- | --- |
| 1 | O1-C2-N3-C4 7°; C2-N3-C4-O5 61°; N3-C4-O5-H21 -63°; N3-C4-C6-C7 -50°; C4-C6-C7-C8 -74°; hydrogen bond O5-H···O1 2.21 Å | 0.00 |
| 2 | O1-C2-N3-C4 7°; C2-N3-C4-O5 60°; N3-C4-O5-H21 -62°; N3-C4-C6-C7 -49°; C4-C6-C7-C8 104°; hydrogen bond O5-H···O1 2.20 Å | 0.23 |
| 3 | O1-C2-N3-C4 -5°; C2-N3-C4-O5 60°; N3-C4-O5-H21 -59°; N3-C4-C6-C7 54°; C4-C6-C7-C8 73°; hydrogen bond O5-H···O1 2.10 Å | 0.74 |
| 4 | O1-C2-N3-C4 -7°; C2-N3-C4-O5 61°; N3-C4-O5-H21 -60°; N3-C4-C6-C7 56°; C4-C6-C7-C8 73°; hydrogen bond O5-H···O1 2.06 Å | 1.79 |
| 5 | O1-C2-N3-C4 5°; C2-N3-C4-O5 59°; N3-C4-O5-H21 -65°; N3-C4-C6-C7 171°; C4-C6-C7-C8 82°; hydrogen bond O5-H···O1 2.16 Å | 5.80 |

CCC(=S)Cc1ccncc1:

| conformer | shape | ΔE (kJ/mol) |
| --- | --- | --- |
| 1 | C1-C2-C3-S4 -99°; C2-C3-C5-C6 75°; C3-C5-C6-C7 -108° | 0.00 |
| 2 | C1-C2-C3-S4 73°; C2-C3-C5-C6 63°; C3-C5-C6-C7 73° | 0.26 |
| 3 | C1-C2-C3-S4 -119°; C2-C3-C5-C6 57°; C3-C5-C6-C7 61° | 0.74 |
| 4 | C1-C2-C3-S4 115°; C2-C3-C5-C6 89°; C3-C5-C6-C7 53° | 4.17 |

CC(C)(C)[C@@]1(S(=O)(=O)N[C@@H]2OCCCS2)CCCCN1:

| conformer | shape | ΔE (kJ/mol) |
| --- | --- | --- |
| 1 | C1-C2-C5-S6 49°; C2-C5-S6-O7 36°; C5-S6-N9-C10 -102°; S6-N9-C10-O11 -116° | 0.00 |
| 2 | C1-C2-C5-S6 -48°; C2-C5-S6-O7 -47°; C5-S6-N9-C10 81°; S6-N9-C10-O11 -100° | 1.20 |
| 3 | C1-C2-C5-S6 46°; C2-C5-S6-O7 59°; C5-S6-N9-C10 94°; S6-N9-C10-O11 -127° | 3.82 |
| 4 | C1-C2-C5-S6 -161°; C2-C5-S6-O7 74°; C5-S6-N9-C10 -106°; S6-N9-C10-O11 -109° | 6.34 |
| 5 | C1-C2-C5-S6 162°; C2-C5-S6-O7 -61°; C5-S6-N9-C10 96°; S6-N9-C10-O11 -105° | 15.46 |

CC(C)(C)[C@@]1(S(=O)(=O)N[C@H]2OCCCS2)CCCCN1:

| conformer | shape | ΔE (kJ/mol) |
| --- | --- | --- |
| 1 | C1-C2-C5-S6 -165°; C2-C5-S6-O7 75°; C5-S6-N9-C10 -102°; S6-N9-C10-O11 113° | 0.00 |
| 2 | C1-C2-C5-S6 -47°; C2-C5-S6-O7 -38°; C5-S6-N9-C10 115°; S6-N9-C10-O11 91° | 0.71 |
| 3 | C1-C2-C5-S6 82°; C2-C5-S6-O7 -60°; C5-S6-N9-C10 -120°; S6-N9-C10-O11 98°; C2 on C5 axial; S6 on C5 equatorial; N9 on C10 axial | 1.79 |
| 4 | C1-C2-C5-S6 -164°; C2-C5-S6-O7 -61°; C5-S6-N9-C10 96°; S6-N9-C10-O11 91° | 5.32 |

CNC(=O)C[SiH3]:

| conformer | shape | ΔE (kJ/mol) |
| --- | --- | --- |
| 1 | C1-N2-C3-O4 -3°; N2-C3-C5-Si6 -112° | 0.00 |
| 2 | C1-N2-C3-O4 -175°; N2-C3-C5-Si6 -178° | 9.98 |